## Tautomeric equilibria, calculated (gas phase, 298.15 K, ±0.5 kcal/mol)

| tautomer A | tautomer B | ΔH (A to B) (kcal/mol) | ΔG (A to B) (kcal/mol) |
| --- | --- | --- | --- |
| CCOC(O)=C(N)Br | CCOC(=O)C(N)Br | -30.1 | -29.6 |
| CCOC(O)C(=N)Br | CCOC(=O)C(N)Br | -21.5 | -21.3 |
| CCOC(O)=C(N)C#N | CCOC(=O)C(N)C#N | -14.0 | -14.5 |
| CCOC(O)C(=N)C#N | CCOC(=O)C(N)C#N | -20.2 | -20.1 |
| CCOC(O)=C(N)C(=O)O | CCOC(=O)C(N)C(=O)O | -8.3 | -8.9 |
| CCOC(=O)C(N)=C(O)O | CCOC(=O)C(N)C(=O)O | -5.6 | -6.3 |
| CCOC(=O)C(=N)C(O)O | CCOC(=O)C(N)C(=O)O | -21.4 | -20.8 |
| CCOC(O)C(=N)C(=O)O | CCOC(=O)C(N)C(=O)O | -21.6 | -21.2 |
| C=C(O)C(N)=C(O)OCC | CCOC(=O)C(N)C(C)=O | -28.1 | -29.6 |
| C=C(O)C(N)C(=O)OCC | CCOC(=O)C(N)C(C)=O | -10.2 | -11.2 |
| CCOC(O)C(=N)C(C)=O | CCOC(=O)C(N)C(C)=O | -20.0 | -20.2 |